Computed electron affinities of radicals (gas phase, 298.15 K, ±0.5 kcal/mol)

radical: anion, electron affinity (kcal/mol)
[CH2]C(=O)CC(C)CBr: [CH2-]C(=O)CC(C)CBr, 47.9
CC(=O)[CH]C(C)CBr: CC(=O)[CH-]C(C)CBr, 50.7
[CH2]C(=O)CC(C)CC#N: [CH2-]C(=O)CC(C)CC#N, 52.3
CC(=O)[CH]C(C)CC#N: CC(=O)[CH-]C(C)CC#N, 52.8
CC(=O)CC(C)[CH]C#N: CC(=O)CC(C)[CH-]C#N, 37.3
[CH2]C(=O)CC(C)CCO: [CH2-]C(=O)CC(C)CCO, 54.5
CC(=O)[CH]C(C)CCO: CC(=O)[CH-]C(C)CCO, 51.3
CC(=O)CC(C)CC[O]: CC(=O)CC(C)CC[O-], 52.4